# Reaction energies, computed (gas phase, 298.15 K, ±0.5 kcal/mol)

reaction,ΔH (kcal/mol)
C=CC=O (acrolein) + Cl (hydrogen chloride) -> O=CCCCl,-12.3
N#CC(O)CCCl -> O=CCCCl + C#N (hydrogen cyanide),14.0
COC(O)CCCl -> O=CCCCl + CO (methanol),12.7
OC(O)CCCl -> O=CCCCl + O (water),8.0
OB(O)C(Cl)CCBr -> OB(O)C=CCBr + Cl (hydrogen chloride),13.6
OB(O)C=CC(Cl)Br + Cl (hydrogen chloride) -> OB(O)C=CCBr + ClCl (chlorine),25.7
CBr (bromomethane) + CC=CB(O)O -> OB(O)C=CCBr + C (methane),-2.9
OB(O)CCCBr -> OB(O)C=CCBr + [H][H] (hydrogen),28.0